Deprotonation enthalpies, calculated (gas phase, 298.15 K, ±0.02 eV)

**CC(C)c1cncc(S(C)(=O)=O)c1**

ion formed	atom	deprotonation enthalpy (eV)
[CH2-]S(=O)(=O)c1cncc(C(C)C)c1	C	15.586

**CC(C)c1cncc(S)c1**

ion formed	atom	deprotonation enthalpy (eV)
CC(C)c1cncc([S-])c1	S	14.515